**Enthalpies of homolysis of CCCNC(=O)OCNC(C)=O, calculated (isolated molecules, 298.15 K, ±2 kJ/mol)**

bond	radicals formed	enthalpy of homolysis (kJ/mol)
C-C	methyl radical, [CH3] + [CH2]CNC(=O)OCNC(C)=O	379
C-C	ethyl radical, [CH2]C + [CH2]NC(=O)OCNC(C)=O	349
C-N	[CH2]CC + CC(=O)NCOC([NH])=O	409
C-N	CCC[NH] + CC(=O)NCO[C]=O	432
C-O	CCCN[C]=O + CC(=O)NC[O]	423
C-O	CCCNC([O])=O + [CH2]NC(C)=O	365
C-N	[CH2]OC(=O)NCCC + CC([NH])=O	417
C-N	CCCNC(=O)OC[NH] + acetyl radical, C[C]=O	414
C-C	CCCNC(=O)OCN[C]=O + methyl radical, [CH3]	372
C-H	[CH2]CCNC(=O)OCNC(C)=O + hydrogen atom, [H]	425
C-H	C[CH]CNC(=O)OCNC(C)=O + hydrogen atom, [H]	415
C-H	CC[CH]NC(=O)OCNC(C)=O + hydrogen atom, [H]	402
N-H	CCC[N]C(=O)OCNC(C)=O + hydrogen atom, [H]	457
C-H	CCCNC(=O)O[CH]NC(C)=O + hydrogen atom, [H]	414
N-H	CCCNC(=O)OC[N]C(C)=O + hydrogen atom, [H]	463
C-H	[CH2]C(=O)NCOC(=O)NCCC + hydrogen atom, [H]	412